Calculated positions (Å), relaxed molecules. Atoms in the order of the SMILES, hydrogens last

**O[C@@H]1CCC=C[C@@H]1S**

{"atoms": ["O", "C", "C", "C", "C", "C", "C", "S", "H", "H", "H", "H", "H", "H", "H", "H", "H", "H"],
 "positions": [[1.458, -1.783, 0.934], [0.858, -0.831, 0.085], [0.989, 0.589, 0.607], [0.518, 1.585, -0.449], [-0.775, 1.16, -1.082], [-1.282, -0.071, -0.978], [-0.607, -1.164, -0.211], [-1.56, -1.576, 1.299], [0.862, -1.905, 1.683], [1.395, -0.904, -0.863], [2.027, 0.771, 0.882], [0.39, 0.692, 1.515], [1.279, 1.687, -1.228], [0.403, 2.578, -0.013], [-1.315, 1.899, -1.661], [-2.229, -0.313, -1.443], [-0.645, -2.099, -0.772], [-1.766, -0.316, 1.698]]}

**CC#C[C@H]1C=C[C@H](Cc2ccccc2)C=C1**

{"atoms": ["C", "C", "C", "C", "C", "C", "C", "C", "C", "C", "C", "C", "C", "C", "C", "C", "H", "H", "H", "H", "H", "H", "H", "H", "H", "H", "H", "H", "H", "H", "H", "H"],
 "positions": [[3.699, 4.788, 1.154], [2.583, 3.856, 1.279], [1.662, 3.083, 1.381], [0.551, 2.127, 1.496], [0.027, 1.752, 0.134], [-0.077, 0.496, -0.298], [0.294, -0.707, 0.513], [-0.913, -1.654, 0.701], [-1.451, -2.182, -0.6], [-0.774, -3.193, -1.284], [-1.238, -3.661, -2.507], [-2.393, -3.124, -3.067], [-3.078, -2.119, -2.394], [-2.609, -1.653, -1.17], [0.861, -0.33, 1.847], [0.967, 0.92, 2.294], [3.586, 5.625, 1.841], [3.756, 5.186, 0.142], [4.642, 4.292, 1.375], [-0.251, 2.638, 2.042], [-0.259, 2.573, -0.51], [-0.46, 0.312, -1.295], [1.051, -1.275, -0.041], [-1.694, -1.115, 1.239], [-0.598, -2.488, 1.333], [0.124, -3.618, -0.853], [-0.704, -4.447, -3.021], [-2.756, -3.487, -4.017], [-3.978, -1.697, -2.819], [-3.143, -0.869, -0.649], [1.186, -1.146, 2.483], [1.384, 1.114, 3.273]]}

**CC(=O)/C=C\C=C\CO**

{"atoms": ["C", "C", "O", "C", "C", "C", "C", "C", "O", "H", "H", "H", "H", "H", "H", "H", "H", "H", "H"],
 "positions": [[-2.642, -1.456, -2.233], [-1.711, -0.692, -1.327], [-2.075, 0.32, -0.756], [-0.351, -1.263, -1.191], [0.651, -0.773, -0.432], [0.627, 0.412, 0.404], [1.711, 0.793, 1.098], [1.744, 1.999, 1.978], [2.108, 1.666, 3.312], [-2.742, -2.484, -1.882], [-2.225, -1.5, -3.241], [-3.613, -0.974, -2.254], [-0.162, -2.166, -1.759], [1.59, -1.317, -0.441], [-0.288, 0.984, 0.448], [2.622, 0.204, 1.052], [0.781, 2.513, 1.945], [2.511, 2.696, 1.639], [1.464, 1.036, 3.64]]}

**CC[C@@](O)(Cc1ccc(Cl)cc1)OC**

{"atoms": ["C", "C", "C", "O", "C", "C", "C", "C", "C", "Cl", "C", "C", "O", "C", "H", "H", "H", "H", "H", "H", "H", "H", "H", "H", "H", "H", "H", "H", "H"],
 "positions": [[-0.115, -3.277, -0.822], [0.254, -2.554, 0.465], [-0.015, -1.056, 0.429], [0.313, -0.587, 1.714], [0.811, -0.343, -0.649], [0.749, 1.154, -0.533], [1.742, 1.854, 0.153], [1.679, 3.236, 0.302], [0.605, 3.923, -0.245], [0.513, 5.643, -0.067], [-0.398, 3.252, -0.933], [-0.321, 1.873, -1.071], [-1.359, -0.753, 0.11], [-2.326, -1.299, 0.99], [0.509, -2.957, -1.655], [-1.153, -3.087, -1.092], [0.017, -4.352, -0.706], [-0.297, -2.97, 1.309], [1.311, -2.69, 0.695], [0.269, 0.375, 1.691], [1.844, -0.678, -0.55], [0.441, -0.659, -1.622], [2.58, 1.315, 0.573], [2.451, 3.775, 0.83], [-1.226, 3.806, -1.352], [-1.104, 1.342, -1.593], [-3.26, -0.791, 0.772], [-2.46, -2.37, 0.823], [-2.054, -1.129, 2.03]]}